Reaction enthalpies from bond strengths, computed (isolated molecules, 298.15 K, bond dissociation enthalpies in kJ/mol, ±2 kJ/mol)

CN(C=CC(F)F)CCF + [H][H] → CCF + CNC=CC(F)F: ΔH -61.4 kJ/mol
  broken: C-N in CN(C=CC(F)F)CCF 306.3, H-H in [H][H] 435.4
  formed: C-H in CCF 430.6, N-H in CNC=CC(F)F 372.5

CC(C)C(O)CC(=O)CCC(=O)O + Cl → CC(C)C(O)CC(=O)CCl + CC(=O)O: ΔH 46.0 kJ/mol
  broken: C-C in CC(C)C(O)CC(=O)CCC(=O)O 344.1, Cl-H in Cl 431.1
  formed: C-Cl in CC(C)C(O)CC(=O)CCl 316.6, C-H in CC(=O)O 412.6

CC(=O)OC1CCC(OC(C)=O)CC1 + O → CC(=O)OO + CC(=O)OC1CCCCC1: ΔH 269.0 kJ/mol
  broken: O-C in CC(=O)OC1CCC(OC(C)=O)CC1 379.8, O-H in O 496.4
  formed: O-O in CC(=O)OO 191.6, C-H in CC(=O)OC1CCCCC1 415.6